**Computed vibrations (gas phase, harmonic)**

C=CO[C@@H](/C=C\C=O)C(=O)OC, C8H10O4

Vibrational wavenumbers, cm⁻¹: 34, 55, 77, 109, 129, 136, 152, 162, 203, 224, 255, 332, 347, 392, 443, 496, 625, 647, 694, 718, 743, 819, 854, 878, 972, 992, 1004, 1012, 1013, 1060, 1086, 1150, 1185, 1219, 1232, 1245, 1298, 1326, 1344, 1360, 1399, 1446, 1454, 1480, 1498, 1506, 1676, 1683, 1743, 1794, 2983, 3070, 3074, 3155, 3178, 3179, 3189, 3197, 3219, 3271
Zero-point energy: 450 kJ/mol
Entropy at 298.15 K (vibrations below 60 cm^-1 counted as 60): 474.3 J/(mol K)
Rotational constants (GHz): 1.265, 0.618, 0.513

Br[C@@]12CCNC[C@H]1CC2, C7H12BrN

Vibrational wavenumbers, cm⁻¹: 140, 194, 218, 279, 313, 351, 380, 441, 463, 522, 550, 658, 748, 775, 810, 853, 901, 910, 939, 974, 1006, 1024, 1067, 1112, 1140, 1148, 1164, 1171, 1197, 1230, 1258, 1264, 1269, 1300, 1321, 1350, 1365, 1387, 1416, 1478, 1482, 1492, 1498, 1500, 1506, 2983, 3022, 3058, 3060, 3060, 3087, 3092, 3109, 3110, 3139, 3151, 3516
Zero-point energy: 484 kJ/mol
Entropy at 298.15 K (vibrations below 60 cm^-1 counted as 60): 371.3 J/(mol K)
Rotational constants (GHz): 1.546, 1.112, 0.888

O=CCC(=O)NCC(F)(F)F, C5H6F3NO2

Vibrational wavenumbers, cm⁻¹: 21, 42, 55, 73, 118, 188, 249, 268, 335, 372, 450, 516, 535, 542, 593, 671, 694, 775, 788, 847, 861, 952, 1020, 1047, 1149, 1204, 1209, 1244, 1284, 1314, 1339, 1360, 1418, 1431, 1438, 1477, 1594, 1751, 1781, 2958, 3047, 3086, 3087, 3156, 3552
Zero-point energy: 310 kJ/mol
Entropy at 298.15 K (vibrations below 60 cm^-1 counted as 60): 441.1 J/(mol K)
Rotational constants (GHz): 1.928, 0.632, 0.535